# Calculated enthalpies of isomers of C11H20OSi (isolated molecules, 298.15 K, ±0.2 kcal/mol)

isomer: ΔH relative to the lowest isomer listed (kcal/mol)
C=C(CO/C=C\C1CC1)[Si](C)(C)C: 0.0
C=C(CO/C=C/C1CC1)[Si](C)(C)C: 0.5